Tautomeric equilibria, computed (gas phase, 298.15 K, machine-learned potential, ±0.8 kcal/mol)

tautomer A                               tautomer B                                   ΔH (A to B) (kcal/mol)  ΔG (A to B) (kcal/mol)  B at equilibrium (%)
Cc1c([N+](=O)[O-])nnc(NCc2ncc[nH]2)c1NN  Cc1c([N+](=O)[O-])n[nH]c(=NCc2ncc[nH]2)c1NN  4.7                     4.9                     <1
Cc1c([N+](=O)[O-])nnc(NCc2ncc[nH]2)c1NN  CC1=C([N+](=O)[O-])NNC(NCc2ncc[nH]2)=C1N=N   22.0                    22.7                    <1
Cc1c([N+](=O)[O-])nnc(NCc2ncc[nH]2)c1NN  CC1=C(NN)C(=NCc2ncc[nH]2)N=NC1=[N+]([O-])O   33.2                    32.7                    <1
Cc1c([N+](=O)[O-])nnc(NCc2ncc[nH]2)c1NN  CC1=C(NN)C(=NCc2ncc[nH]2)N=NC1[N+](=O)[O-]   32.0                    31.1                    <1